Computed conformers (gas phase, atoms numbered as in the SMILES, hydrogens last, ±0.4 kJ/mol)

**C[S@@](=O)[C@H]1CC[C@H](c2cccs2)C1=O**

conformer: shape | relative energy (kJ/mol)
1: C1-S2-C4-C5 -179°; C6-C7-C8-C9 137° | 0.00
2: C1-S2-C4-C5 -180°; C6-C7-C8-C9 -148° | 1.56
3: C1-S2-C4-C5 -178°; C6-C7-C8-C9 -96° | 2.27
4: C1-S2-C4-C5 -180°; C6-C7-C8-C9 -117° | 2.55
5: C1-S2-C4-C5 -74°; C6-C7-C8-C9 136° | 11.06

**CS[C@@H]1CC[C@@H](C(C)(C)C)C1=O**

1: C1-S2-C3-C4 -168°; C5-C6-C7-C8 -48° | 0.00
2: C1-S2-C3-C4 74°; C5-C6-C7-C8 -48° | 2.82
3: C1-S2-C3-C4 -59°; C5-C6-C7-C8 72° | 6.10
4: C1-S2-C3-C4 -69°; C5-C6-C7-C8 -63° | 13.04
5: C1-S2-C3-C4 64°; C5-C6-C7-C8 56° | 15.46

**CS[C@@H]1CC[C@H](C(N)=O)C1=O**

1: C1-S2-C3-C4 -179°; C5-C6-C7-N8 -170°; C6-C7-N8-H21 19°; hydrogen bond N8-H···O11 2.09 Å | 0.00
2: C1-S2-C3-C4 -168°; C5-C6-C7-N8 -174°; C6-C7-N8-H21 172°; hydrogen bond N8-H···O11 2.20 Å | 7.92
3: C1-S2-C3-C4 71°; C5-C6-C7-N8 -177°; C6-C7-N8-H21 17°; hydrogen bond N8-H···O11 2.25 Å | 8.40

**CS[C@@H]1CC[C@@H]([C@@H]2CO2)C1=O**

1: C1-S2-C3-C4 180°; C5-C6-C7-C8 21° | 0.00
2: C1-S2-C3-C4 -168°; C5-C6-C7-C8 140° | 4.81
3: C1-S2-C3-C4 71°; C5-C6-C7-C8 142° | 7.19
4: C1-S2-C3-C4 -174°; C5-C6-C7-C8 20° | 7.60
5: C1-S2-C3-C4 -61°; C5-C6-C7-C8 141° | 9.87